## Isomers, computed (isolated molecules, 298.15 K)

### C15H30N4O (±0.3 kcal/mol)

{"isomer": "CN[C@@]12[C@H](CCO)[C@H]3CCCC[C@@H]3[C@@H]1CNCN2CN", "enthalpy_above_the_lowest_of_these_kcal_per_mol": 0.0}
{"isomer": "CN[C@@]12[C@@H](CCO)[C@@H]3CCCC[C@H]3[C@@H]1CNCN2CN", "enthalpy_above_the_lowest_of_these_kcal_per_mol": 0.4}
{"isomer": "CN[C@@]12[C@H](CCO)[C@@H]3CCCC[C@H]3[C@@H]1CNCN2CN", "enthalpy_above_the_lowest_of_these_kcal_per_mol": 0.7}
{"isomer": "CN[C@@]12[C@H](CCO)[C@@H]3CCCC[C@H]3[C@H]1CNCN2CN", "enthalpy_above_the_lowest_of_these_kcal_per_mol": 6.9}

### C17H29NO2S3 (±0.3 kcal/mol)

{"isomer": "CS(=O)(=O)[C@@]12CCCC[C@]1(SC1CCSCC1)C[C@@H]1NCC[C@@H]12", "enthalpy_above_the_lowest_of_these_kcal_per_mol": 0.0}
{"isomer": "CS(=O)(=O)[C@@]12CCCC[C@@]1(SC1CCSCC1)C[C@@H]1NCC[C@@H]12", "enthalpy_above_the_lowest_of_these_kcal_per_mol": 7.7}
{"isomer": "CS(=O)(=O)[C@@]12CCCC[C@@]1(SC1CCSCC1)C[C@H]1NCC[C@H]12", "enthalpy_above_the_lowest_of_these_kcal_per_mol": 8.7}
{"isomer": "CS(=O)(=O)[C@@]12CCCC[C@@]1(SC1CCSCC1)C[C@H]1NCC[C@@H]12", "enthalpy_above_the_lowest_of_these_kcal_per_mol": 27.2}

### C8H14O2S (±0.5 kcal/mol)

{"isomer": "C[C@@H]1CSCCC[C@@H]1C(=O)O", "enthalpy_above_the_lowest_of_these_kcal_per_mol": 0.0}
{"isomer": "CS(=O)(=O)[C@@]12CCC[C@@H]1CC2", "enthalpy_above_the_lowest_of_these_kcal_per_mol": 31.5}
{"isomer": "COCS[C@@H]1CCC[C@H]1C=O", "enthalpy_above_the_lowest_of_these_kcal_per_mol": 36.3}
{"isomer": "CS(=O)(=O)[C@@H]1CC[C@@H]2C[C@@H]2C1", "enthalpy_above_the_lowest_of_these_kcal_per_mol": 36.9}

### C8H9O6P (±0.7 kcal/mol)

{"isomer": "O=C(O)Cc1cccc(OP(=O)(O)O)c1", "enthalpy_above_the_lowest_of_these_kcal_per_mol": 0.0}
{"isomer": "COC(=O)c1cccc(OP(=O)(O)O)c1", "enthalpy_above_the_lowest_of_these_kcal_per_mol": 9.5}
{"isomer": "O=C(COc1ccccc1)OP(=O)(O)O", "enthalpy_above_the_lowest_of_these_kcal_per_mol": 17.3}

### C9H7NOS (±0.5 kcal/mol)

{"isomer": "CC(=O)c1snc2ccccc12", "enthalpy_above_the_lowest_of_these_kcal_per_mol": 0.0}
{"isomer": "c1ccc(Oc2cncs2)cc1", "enthalpy_above_the_lowest_of_these_kcal_per_mol": 16.7}
{"isomer": "N#C/C=C/C(=O)Cc1cccs1", "enthalpy_above_the_lowest_of_these_kcal_per_mol": 24.3}

### C14H23FN6O2Si (±0.3 kcal/mol)

{"isomer": "C[Si](C)(C)N1CN[C@@H]2C[C@H](NC(=O)c3cc(NO)cc(F)n3)N[C@@H]21", "enthalpy_above_the_lowest_of_these_kcal_per_mol": 0.0}
{"isomer": "C[Si](C)(C)N1CN[C@@H]2C[C@@H](NC(=O)c3cc(NO)cc(F)n3)N[C@@H]21", "enthalpy_above_the_lowest_of_these_kcal_per_mol": 0.9}
{"isomer": "C[Si](C)(C)N1CN[C@@H]2C[C@@H](NC(=O)c3cc(NO)cc(F)n3)N[C@H]21", "enthalpy_above_the_lowest_of_these_kcal_per_mol": 18.7}
{"isomer": "C[Si](C)(C)N1CN[C@@H]2C[C@H](NC(=O)c3cc(NO)cc(F)n3)N[C@H]21", "enthalpy_above_the_lowest_of_these_kcal_per_mol": 19.2}

### C11H10F2O2 (±0.7 kcal/mol)

{"isomer": "Cc1ccc(C(=O)CC(=O)C(F)F)cc1", "enthalpy_above_the_lowest_of_these_kcal_per_mol": 0.0}
{"isomer": "O=C(CC(=O)C(F)F)Cc1ccccc1", "enthalpy_above_the_lowest_of_these_kcal_per_mol": 3.8}

### C11H10N2 (±0.2 kcal/mol)

{"isomer": "C=C(/C=C/N)c1ccc(C#N)cc1", "enthalpy_above_the_lowest_of_these_kcal_per_mol": 0.0}
{"isomer": "C=C(/C=C\\N)c1ccc(C#N)cc1", "enthalpy_above_the_lowest_of_these_kcal_per_mol": 0.2}